A distorted molecule: computed positions (Å), displacements from the relaxed shape (Å), forces (eV/Å, ±0.009) and work on the way back, half of force times distance (eV); atoms in the order of the SMILES, hydrogens last

O=C(/C=C\c1cccs1)OCCl:

19
positions, displacements, forces, work
O -0.357 -0.965 1.157 0.041 0.008 0.014 -1.087 -0.488 -1.178 0.032
C -1.004 -1.254 0.160 -0.003 0.009 0.018 0.721 0.283 -0.419 0.004
C -0.932 -0.663 -1.213 -0.014 -0.003 -0.025 1.072 0.522 2.011 0.033
C -0.134 0.355 -1.595 0.007 -0.012 -0.001 -0.149 0.503 -0.744 0.003
C 0.828 1.204 -0.902 0.001 -0.005 0.025 -0.572 -0.386 -1.183 0.014
C 1.298 1.279 0.378 -0.001 -0.013 0.010 0.130 0.126 0.388 -0.001
C 2.243 2.293 0.535 -0.021 -0.017 0.001 1.333 1.727 -1.295 0.029
C 2.546 3.007 -0.660 0.024 0.013 -0.034 -1.987 -2.444 1.382 0.063
S 1.568 2.385 -1.939 -0.025 -0.018 -0.019 0.482 0.174 0.746 0.015
O -1.907 -2.284 0.096 0.003 0.003 -0.014 0.380 -0.086 1.483 0.010
C -2.097 -2.935 1.375 0.031 -0.004 0.041 -1.212 1.434 -1.659 0.056
Cl -3.323 -2.035 2.302 0.011 0.027 -0.010 0.129 -0.141 0.060 0.001
H -1.566 -1.106 -1.914 0.004 0.005 0.007 -0.817 -0.553 -0.905 0.006
H -0.262 0.648 -2.663 0.005 0.028 -0.021 0.158 -0.305 0.834 0.013
H 0.982 0.643 1.180 0.028 0.001 0.028 -0.132 -0.117 -0.034 0.002
H 2.740 2.543 1.466 -0.009 0.012 -0.006 -0.128 -0.141 -0.108 0.000
H 3.213 3.797 -0.803 0.001 -0.010 -0.027 0.782 0.938 -0.159 0.002
H -2.517 -3.872 1.117 0.022 0.034 0.012 -0.148 -0.867 0.083 0.016
H -1.203 -2.930 1.920 0.016 0.051 0.001 1.046 -0.179 0.697 -0.004

Sum of the work: 0.295 eV. Energy above the relaxed shape: 0.297 eV